## Computed conformers (gas phase, atoms numbered as in the SMILES, hydrogens last, ±0.4 kJ/mol)

### O=C(S)CC(=O)c1ccc(Cl)cc1

conformer: shape | ΔE (kJ/mol)
1: O1-C2-S3-H14 -177°; O1-C2-C4-C5 118°; C2-C4-C5-O6 98°; C4-C5-C7-C8 -173° | 0.00
2: O1-C2-S3-H14 1°; O1-C2-C4-C5 -113°; C2-C4-C5-O6 -108°; C4-C5-C7-C8 -179° | 2.31
3: O1-C2-S3-H14 -1°; O1-C2-C4-C5 118°; C2-C4-C5-O6 108°; C4-C5-C7-C8 -1° | 2.36

### O=C(S)CC(=O)c1ccc(F)cc1

1: O1-C2-S3-H14 177°; O1-C2-C4-C5 -117°; C2-C4-C5-O6 -99°; C4-C5-C7-C8 174° | 0.00
2: O1-C2-S3-H14 -1°; O1-C2-C4-C5 113°; C2-C4-C5-O6 107°; C4-C5-C7-C8 180° | 2.44

### O=C(S)CC(=O)c1ccc([N+](=O)[O-])cc1

1: O1-C2-S3-H16 -2°; O1-C2-C4-C5 108°; C2-C4-C5-O6 106°; C4-C5-C7-C8 1°; C9-C10-N11-O12 1° | 0.00
2: O1-C2-S3-H16 2°; O1-C2-C4-C5 16°; C2-C4-C5-O6 105°; C4-C5-C7-C8 2°; C9-C10-N11-O12 180° | 3.78
3: O1-C2-S3-H16 -3°; O1-C2-C4-C5 88°; C2-C4-C5-O6 2°; C4-C5-C7-C8 179°; C9-C10-N11-O12 -180° | 6.18

### O=C(S)CC(=O)c1ccccc1

1: O1-C2-S3-H13 -177°; O1-C2-C4-C5 120°; C2-C4-C5-O6 97°; C4-C5-C7-C8 9° | 0.00
2: O1-C2-S3-H13 -1°; O1-C2-C4-C5 117°; C2-C4-C5-O6 107°; C4-C5-C7-C8 180° | 2.76

### O=C(S)CC(=O)c1ccco1

1: O1-C2-S3-H12 -178°; O1-C2-C4-C5 123°; C2-C4-C5-O6 91°; C4-C5-C7-C8 177° | 0.00
2: O1-C2-S3-H12 -3°; O1-C2-C4-C5 -19°; C2-C4-C5-O6 114°; C4-C5-C7-C8 176° | 1.33
3: O1-C2-S3-H12 3°; O1-C2-C4-C5 -88°; C2-C4-C5-O6 -5°; C4-C5-C7-C8 180° | 4.20
4: O1-C2-S3-H12 180°; O1-C2-C4-C5 -4°; C2-C4-C5-O6 109°; C4-C5-C7-C8 176° | 5.51

### O=C([SiH3])CC(=O)B(O)O

1: O1-C2-C4-C5 131°; C2-C4-C5-O6 14°; C4-C5-B7-O8 -179°; C5-B7-O8-H15 0°; C5-B7-O9-H16 -180° | 0.00
2: O1-C2-C4-C5 -68°; C2-C4-C5-O6 -115°; C4-C5-B7-O8 165°; C5-B7-O8-H15 3°; C5-B7-O9-H16 -11°; hydrogen bond O9-H···O1 1.88 Å | 1.07
3: O1-C2-C4-C5 70°; C2-C4-C5-O6 114°; C4-C5-B7-O8 -166°; C5-B7-O8-H15 -3°; C5-B7-O9-H16 11°; hydrogen bond O9-H···O1 1.89 Å | 3.05
4: O1-C2-C4-C5 69°; C2-C4-C5-O6 99°; C4-C5-B7-O8 31°; C5-B7-O8-H15 5°; C5-B7-O9-H16 -179°; hydrogen bond O8-H···O1 1.84 Å | 6.83